Calculated positions (Å) and forces (kJ/mol/Å, ±0.9), distorted molecules. Atoms in the order of the SMILES, hydrogens last

C=CO[C@@H](/C=C/C1CCC1)OC

Energy above the relaxed shape: 575.4 kJ/mol

atom x y z Fx Fy Fz
C1 2.674 -2.759 1.583 540.2 -422.6 243.4
C2 1.773 -1.955 1.402 -437.4 483.2 -88.0
O3 1.597 -0.889 2.173 25.4 312.9 246.1
C4 0.563 0.055 1.870 -205.7 -9.5 84.5
C5 0.628 0.644 0.498 -539.4 -213.7 -56.5
C6 -0.320 0.618 -0.502 -206.0 -324.0 793.8
C7 -0.344 1.179 -1.726 195.3 494.4 -332.1
C8 -1.356 2.325 -2.309 105.3 -294.8 112.4
C9 -1.250 1.588 -3.753 -614.7 -247.0 586.4
C10 -0.484 0.376 -2.867 -701.7 -185.5 -450.7
O11 -0.681 -0.576 2.049 47.3 -65.2 -102.1
C12 -0.761 -1.013 3.350 -734.1 6.5 -41.8
H13 3.275 -2.699 2.457 47.8 38.6 61.6
H14 2.927 -3.576 1.017 -5.8 -153.8 -153.4
H15 1.092 -1.874 0.666 -189.2 -79.6 -293.0
H16 0.405 0.866 2.691 195.1 -94.7 -118.0
H17 1.519 0.958 0.336 551.1 251.5 -139.9
H18 -1.328 0.058 -0.149 207.5 122.0 -84.9
H19 0.574 1.572 -2.011 237.1 150.4 66.9
H20 -1.112 3.338 -2.012 3.9 15.5 -56.9
H21 -2.186 1.963 -1.770 -181.1 32.5 12.0
H22 -2.407 1.585 -4.160 345.7 -46.7 22.3
H23 -0.535 2.075 -4.138 447.7 341.8 -423.7
H24 0.181 -0.124 -3.481 212.9 -71.5 -34.2
H25 -1.330 -0.335 -2.734 43.3 -8.8 7.1
H26 -0.311 -1.843 3.664 291.0 -282.6 67.8
H27 -0.774 -0.223 4.045 45.1 103.5 94.7
H28 -1.949 -1.485 3.441 273.6 147.3 -23.8

C=C[C@@H](OC(C)=N)c1ccc(C(F)(F)F)cc1

Energy above the relaxed shape: 180.6 kJ/mol

atom x y z Fx Fy Fz
C1 3.512 0.281 -0.785 250.0 5.9 -210.5
C2 2.727 -0.014 0.196 -307.5 105.5 179.2
C3 1.347 0.665 0.459 164.6 -115.2 -291.7
O4 1.155 1.575 -0.635 -36.1 127.1 49.2
C5 0.328 2.667 -0.365 19.3 -282.4 15.2
C6 0.145 3.430 -1.580 -445.7 2.8 -58.9
N7 -0.255 2.727 0.749 -58.4 78.0 51.7
C8 0.266 -0.346 0.462 -84.2 24.6 114.2
C9 -0.004 -1.150 -0.618 239.1 -5.8 -321.8
C10 -0.962 -2.092 -0.712 -225.8 161.6 749.9
C11 -1.789 -2.265 0.548 223.6 121.3 -153.7
C12 -2.904 -3.241 0.548 -162.0 -20.9 -108.0
F13 -2.717 -4.229 -0.378 -29.2 92.8 72.3
F14 -3.067 -3.833 1.724 -19.5 12.5 -5.3
F15 -4.165 -2.639 0.217 223.4 -100.3 58.4
C16 -1.483 -1.483 1.706 130.2 -55.8 -610.4
C17 -0.540 -0.461 1.573 -33.7 -177.5 25.9
H18 3.309 1.007 -1.587 -12.8 -41.5 65.0
H19 4.490 -0.239 -0.840 -67.7 40.5 -7.6
H20 2.950 -0.690 0.983 51.6 -69.8 33.3
H21 1.355 1.183 1.352 7.8 102.0 178.0
H22 1.002 3.899 -1.817 287.7 135.8 -130.3
H23 -0.296 2.810 -2.414 94.7 44.7 84.0
H24 -0.632 4.221 -1.411 70.1 -55.1 -0.1
H25 -0.924 3.509 0.756 51.9 -32.7 6.6
H26 0.675 -1.091 -1.526 -73.8 30.0 116.4
H27 -1.208 -2.631 -1.491 -76.1 -247.4 -378.5
H28 -2.140 -1.572 2.432 -237.7 -24.2 376.4
H29 -0.401 0.054 2.465 56.0 143.6 101.2

C=C=CCNC(C)=O

Energy above the relaxed shape: 147.3 kJ/mol

atom x y z Fx Fy Fz
C1 2.844 -2.210 0.791 82.7 -106.8 32.1
C2 1.635 -1.760 0.501 771.1 -291.1 142.0
C3 0.498 -1.415 0.263 -655.7 407.6 -1.3
C4 -0.127 -0.243 1.097 -87.7 62.4 -171.3
N5 -0.502 0.955 0.192 151.1 -262.3 269.0
C6 -1.579 0.986 -0.594 -120.7 -559.4 320.1
C7 -1.676 2.054 -1.430 24.5 754.0 -346.5
O8 -2.432 0.061 -0.524 113.5 150.5 -29.3
H9 3.001 -3.089 1.508 -45.4 141.0 -102.1
H10 3.787 -1.881 0.280 -118.0 -2.2 53.2
H11 -0.091 -1.769 -0.548 -48.7 -35.9 -39.6
H12 0.530 0.097 1.927 -37.0 -14.9 -79.8
H13 -1.094 -0.538 1.468 -15.6 -37.8 37.6
H14 0.297 1.497 0.066 78.9 138.8 -73.9
H15 -2.578 2.702 -1.282 32.0 -105.4 3.9
H16 -0.854 2.925 -1.304 -127.9 -224.0 -22.1
H17 -1.691 1.783 -2.485 3.1 -14.2 8.1